Bond strengths (calculated, gas phase, 298.15 K, machine-learned potential, ±0.6 kcal/mol)

CCC(CN)NC(=O)c1ccccc1

bond	radicals formed	bond dissociation enthalpy (kcal/mol)
C-C	[CH3] + [CH2]C(CN)NC(=O)c1ccccc1	90.1
C-C	[CH2]C + NC[CH]NC(=O)c1ccccc1	81.6
C-C	CC[CH]NC(=O)c1ccccc1 + [CH2]N	77.9
C-N	[CH2]C(CC)NC(=O)c1ccccc1 + [NH2]	87.8
C-N	CC[CH]CN + [NH]C(=O)c1ccccc1	97.2
C-N	CCC([NH])CN + O=[C]c1ccccc1	97.2
C-C	CCC(CN)N[C]=O + [c]1ccccc1	101.1
C-H	[CH2]CC(CN)NC(=O)c1ccccc1 + [H]	100.8
C-H	C[CH]C(CN)NC(=O)c1ccccc1 + [H]	98.7
C-H	CC[C](CN)NC(=O)c1ccccc1 + [H]	92.5
C-H	CCC([CH]N)NC(=O)c1ccccc1 + [H]	93.6
N-H	CCC(C[NH])NC(=O)c1ccccc1 + [H]	100.8
N-H	CCC(CN)[N]C(=O)c1ccccc1 + [H]	107.4
C-H	CCC(CN)NC(=O)c1[c]cccc1 + [H]	111.0
C-H	CCC(CN)NC(=O)c1c[c]ccc1 + [H]	112.4
C-H	CCC(CN)NC(=O)c1cc[c]cc1 + [H]	112.7

CCC(Cl)NC(=O)c1ccccc1

bond	radicals formed	bond dissociation enthalpy (kcal/mol)
C-C	[CH3] + [CH2]C(Cl)NC(=O)c1ccccc1	90.7
C-C	[CH2]C + O=C(N[CH]Cl)c1ccccc1	85.8
C-Cl	CC[CH]NC(=O)c1ccccc1 + [Cl]	79.4
C-N	CC[CH]Cl + [NH]C(=O)c1ccccc1	93.8
C-N	CCC([NH])Cl + O=[C]c1ccccc1	95.6
C-C	CCC(Cl)N[C]=O + [c]1ccccc1	101.9
C-H	[CH2]CC(Cl)NC(=O)c1ccccc1 + [H]	101.8
C-H	C[CH]C(Cl)NC(=O)c1ccccc1 + [H]	98.4
C-H	CC[C](Cl)NC(=O)c1ccccc1 + [H]	95.1
N-H	CCC(Cl)[N]C(=O)c1ccccc1 + [H]	107.2
C-H	CCC(Cl)NC(=O)c1[c]cccc1 + [H]	110.5
C-H	CCC(Cl)NC(=O)c1c[c]ccc1 + [H]	113.0
C-H	CCC(Cl)NC(=O)c1cc[c]cc1 + [H]	113.0

CCC(F)NC(=O)c1ccccc1

bond	radicals formed	bond dissociation enthalpy (kcal/mol)
C-C	[CH3] + [CH2]C(F)NC(=O)c1ccccc1	91.7
C-C	[CH2]C + O=C(N[CH]F)c1ccccc1	91.0
C-F	CC[CH]NC(=O)c1ccccc1 + [F]	111.6
C-N	CC[CH]F + [NH]C(=O)c1ccccc1	99.6
C-N	CCC([NH])F + O=[C]c1ccccc1	95.4
C-C	CCC(F)N[C]=O + [c]1ccccc1	101.6
C-H	[CH2]CC(F)NC(=O)c1ccccc1 + [H]	102.4
C-H	C[CH]C(F)NC(=O)c1ccccc1 + [H]	100.5
C-H	CC[C](F)NC(=O)c1ccccc1 + [H]	98.3
N-H	CCC(F)[N]C(=O)c1ccccc1 + [H]	107.5
C-H	CCC(F)NC(=O)c1[c]cccc1 + [H]	110.7
C-H	CCC(F)NC(=O)c1c[c]ccc1 + [H]	112.9
C-H	CCC(F)NC(=O)c1cc[c]cc1 + [H]	112.9